# Heats of reaction, computed (isolated molecules, 298.15 K, ±0.6 kcal/mol)

| reaction | heat of reaction (kcal/mol) |
| --- | --- |
| O=C(Br)C(=O)[N+](=O)[O-] + water (O) → O=C(O)C(=O)Br + O=[NH+][O-] | -14.7 |
| O=C(Br)C(=O)[N+](=O)[O-] + methane (C) → CC(=O)[N+](=O)[O-] + O=CBr | -8.7 |
| O=C(Br)C(=O)[N+](=O)[O-] + methane (C) → CC(=O)Br + O=C[N+](=O)[O-] | -8.4 |
| O=C(Br)C(=O)[N+](=O)[O-] + hydrogen chloride (Cl) → O=C(Cl)C(=O)[N+](=O)[O-] + hydrogen bromide (Br) | 1.1 |
| O=C(Br)C(=O)[N+](=O)[O-] + 3 hydrogen ([H][H]) → NC(=O)C(=O)Br + 2 water (O) | -137.4 |